One bond to hydrogen stretched or pressed, calculated positions (Å) and forces (kcal/mol/Å, ±0.2). Atoms in the order of the SMILES, hydrogens last

| molecule | bond | relaxed length (Å) | length (Å) | force on H, away from its neighbour (kcal/mol/Å) | energy above the relaxed shape (kcal/mol) |
| --- | --- | --- | --- | --- | --- |
| O=C(O)CCC(=O)OCS | C5–H14 | 1.091 | 1.004 | 85.3 | 3.4 |
| O=C(C(=O)c1cccs1)c1ccncc1 | C8–H18 | 1.077 | 1.400 | -113.8 | 24.7 |
| NC(=O)[C@H](Br)C[SiH3] | C6–H12 | 1.090 | 0.959 | 147.0 | 8.5 |
| COC(CF)(CS(C)(=O)=O)OC | C1–H13 | 1.091 | 1.417 | -101.3 | 22.5 |

# O=C(O)CCC(=O)OCS

{"atoms": ["O", "C", "O", "C", "C", "C", "O", "O", "C", "S", "H", "H", "H", "H", "H", "H", "H", "H"],
 "positions": [[0.87, 2.191, -0.279], [1.016, 1.925, 0.885], [1.021, 2.858, 1.855], [1.226, 0.543, 1.44], [1.14, -0.505, 0.352], [-0.247, -0.579, -0.227], [-1.249, -0.211, 0.333], [-0.239, -1.143, -1.445], [-1.527, -1.29, -2.047], [-2.48, -2.673, -1.406], [0.88, 3.706, 1.418], [2.199, 0.522, 1.93], [0.475, 0.374, 2.211], [1.351, -1.413, 0.724], [1.845, -0.309, -0.452], [-2.087, -0.368, -1.935], [-1.331, -1.499, -3.093], [-2.882, -2.049, -0.294]],
 "forces": [[0.1, 0.6, -0.7], [0.1, -0.6, 1.4], [-0.1, 0.2, -0.4], [-0.7, 1.4, -0.4], [-16.8, 72.3, -30.5], [-1.2, 2.4, -0.6], [0.5, -0.6, -0.3], [0.1, -0.3, 0.0], [0.2, -0.5, -0.2], [-0.1, 0.1, 0.1], [0.0, -0.1, 0.1], [0.2, -0.1, 0.0], [0.2, 0.1, -0.3], [18.4, -76.9, 32.1], [-0.7, 1.5, -0.5], [-0.1, 0.2, -0.1], [-0.1, 0.1, 0.3], [0.0, 0.0, -0.1]]}

# O=C(C(=O)c1cccs1)c1ccncc1

{"atoms": ["O", "C", "C", "O", "C", "C", "C", "C", "S", "C", "C", "C", "N", "C", "C", "H", "H", "H", "H", "H", "H", "H"],
 "positions": [[0.621, -1.661, -0.877], [0.663, -0.514, -0.486], [-0.168, 0.55, -1.208], [0.366, 1.591, -1.547], [-1.562, 0.238, -1.49], [-2.287, -0.892, -1.177], [-3.632, -0.799, -1.595], [-3.898, 0.395, -2.214], [-2.531, 1.409, -2.296], [1.531, -0.097, 0.652], [1.539, 1.192, 1.176], [2.358, 1.454, 2.271], [3.14, 0.541, 2.849], [3.124, -0.692, 2.333], [2.343, -1.06, 1.247], [-1.855, -1.748, -0.685], [-4.369, -1.574, -1.451], [-5.117, 0.823, -2.754], [0.943, 1.981, 0.745], [2.388, 2.446, 2.701], [3.765, -1.417, 2.815], [2.353, -2.069, 0.864]],
 "forces": [[0.0, 0.3, -0.1], [-0.2, -0.6, 0.2], [0.3, 1.0, -0.7], [-0.3, -0.8, 0.2], [-0.2, -0.8, 0.4], [0.4, 2.4, -0.8], [-7.5, -1.7, -1.3], [-88.6, 32.5, -40.0], [-3.3, 2.9, -2.2], [-0.3, 0.6, -0.3], [0.0, 0.4, 0.2], [0.2, -0.2, 0.1], [0.0, 0.6, 0.2], [-0.6, -0.3, -1.0], [0.7, -0.5, 0.7], [-0.2, -0.7, 0.2], [0.4, 0.0, 0.1], [99.1, -34.8, 43.9], [0.0, -0.2, 0.0], [-0.1, -0.2, -0.1], [0.2, -0.2, 0.2], [0.1, 0.2, 0.0]]}

# NC(=O)[C@H](Br)C[SiH3]

{"atoms": ["N", "C", "O", "C", "Br", "C", "Si", "H", "H", "H", "H", "H", "H", "H", "H"],
 "positions": [[1.183, 1.926, 1.182], [0.889, 0.884, 0.388], [1.694, 0.015, 0.094], [-0.501, 0.772, -0.222], [-1.774, 2.106, 0.463], [-1.062, -0.627, -0.068], [-0.002, -2.001, -0.827], [2.112, 1.983, 1.557], [0.49, 2.61, 1.424], [-0.402, 1.036, -1.273], [-1.231, -0.843, 0.989], [-1.919, -0.66, -0.497], [-0.962, -3.082, -1.159], [0.61, -1.545, -2.088], [0.993, -2.567, 0.094]],
 "forces": [[0.2, 0.2, 0.0], [0.4, 0.1, -0.2], [-0.2, 0.3, 0.1], [2.3, -0.6, 0.7], [-0.3, -0.2, 0.1], [125.1, 5.6, 63.9], [2.1, -0.1, 0.7], [-0.4, 0.0, -0.1], [0.1, -0.2, 0.0], [0.0, -0.1, 0.3], [2.4, -0.1, 0.9], [-131.1, -5.1, -66.3], [-0.3, 0.3, 0.0], [-0.2, -0.2, 0.2], [-0.3, 0.0, -0.2]]}

# COC(CF)(CS(C)(=O)=O)OC

{"atoms": ["C", "O", "C", "C", "F", "C", "S", "C", "O", "O", "O", "C", "H", "H", "H", "H", "H", "H", "H", "H", "H", "H", "H", "H", "H"],
 "positions": [[-0.735, -1.868, -0.447], [-1.026, -0.489, -0.274], [0.04, 0.389, -0.552], [-0.634, 1.753, -0.618], [0.306, 2.701, -0.971], [1.168, 0.336, 0.48], [0.786, 0.557, 2.207], [-0.115, -0.876, 2.704], [2.049, 0.528, 2.883], [-0.081, 1.689, 2.36], [0.703, 0.053, -1.739], [-0.044, 0.231, -2.936], [0.363, -2.284, 0.347], [-1.626, -2.402, -0.129], [-0.519, -2.102, -1.488], [-1.05, 2.013, 0.349], [-1.415, 1.737, -1.375], [1.721, -0.598, 0.391], [1.864, 1.151, 0.276], [-0.299, -0.729, 3.767], [0.497, -1.76, 2.551], [-1.049, -0.922, 2.153], [-1.048, -0.184, -2.844], [0.499, -0.305, -3.708], [-0.105, 1.285, -3.205]],
 "forces": [[60.1, -14.1, 46.6], [4.8, -14.3, 2.1], [3.7, 3.0, -1.4], [-0.4, -0.2, -1.0], [-0.1, -0.3, 0.0], [0.6, 0.1, 0.5], [-0.7, -0.7, -0.3], [0.0, 0.3, 1.7], [0.6, 0.2, 0.2], [-0.2, 0.4, 0.0], [-1.2, 0.0, 0.5], [1.1, 0.1, 0.1], [-78.7, 26.5, -58.1], [4.8, -1.4, 5.1], [7.2, -0.8, 4.1], [0.0, 0.1, 0.5], [0.0, 0.2, 0.3], [-0.1, 0.6, 0.0], [-0.6, 0.1, -0.1], [0.1, 0.2, -0.4], [-0.4, 0.3, 0.1], [0.3, -0.2, -0.1], [-0.6, -0.2, -0.1], [-0.2, 0.2, 0.0], [-0.1, 0.0, -0.1]]}